## Conformers (calculated, isolated molecules, atoms numbered as in the SMILES, hydrogens last, ±0.004 eV)

### CO[C@H]1C[C@@H](C(=O)OC2CNCNC2)C[C@H]1NC(=O)c1nn[nH]n1

conformer	shape	relative energy (eV)
1	C1-O2-C3-C4 73°; C4-C5-C6-O7 -14°; C5-C6-O8-C9 -178°; C6-O8-C9-C10 82°; C15-C16-N17-C18 -94°; O8 on C9 equatorial	0.000
2	C1-O2-C3-C4 81°; C4-C5-C6-O7 144°; C5-C6-O8-C9 -176°; C6-O8-C9-C10 159°; C15-C16-N17-C18 -98°; O8 on C9 equatorial	0.031
3	C1-O2-C3-C4 79°; C4-C5-C6-O7 127°; C5-C6-O8-C9 -179°; C6-O8-C9-C10 83°; C15-C16-N17-C18 -91°; O8 on C9 equatorial	0.073
4	C1-O2-C3-C4 78°; C4-C5-C6-O7 -116°; C5-C6-O8-C9 -178°; C6-O8-C9-C10 84°; C15-C16-N17-C18 -90°; O8 on C9 equatorial	0.082
5	C1-O2-C3-C4 72°; C4-C5-C6-O7 -138°; C5-C6-O8-C9 176°; C6-O8-C9-C10 -156°; C15-C16-N17-C18 -97°; O8 on C9 equatorial	0.098

### CO[C@H]1C[C@H](C(C)=O)OC[C@]1(C)Br

conformer	shape	relative energy (eV)
1	C1-O2-C3-C4 77°; C4-C5-C6-C7 -110°; O2 on C3 axial; C6 on C5 equatorial; C12 on C11 equatorial; Br13 on C11 axial	0.000
2	C1-O2-C3-C4 84°; C4-C5-C6-C7 -168°; O2 on C3 equatorial; C6 on C5 axial; C12 on C11 axial; Br13 on C11 equatorial	0.053
3	C1-O2-C3-C4 97°; C4-C5-C6-C7 74°; O2 on C3 equatorial; C6 on C5 axial; C12 on C11 axial; Br13 on C11 equatorial	0.183
4	C1-O2-C3-C4 84°; C4-C5-C6-C7 80°; O2 on C3 axial; C6 on C5 equatorial; C12 on C11 equatorial; Br13 on C11 axial	0.184